Relaxed molecules: computed positions (Å); atoms in the order of the SMILES, hydrogens last

atom x y z
C1 2.67 1.34 0.34
C2 1.53 1.38 0.74
C3 0.20 1.45 1.24
C4 -0.80 0.65 0.84
C5 -0.64 -0.39 -0.15
N6 -1.63 -1.13 -0.49
C7 -1.29 -2.10 -1.47
O8 -2.08 -2.88 -1.91
H9 3.68 1.31 -0.01
H10 0.01 2.22 1.98
H11 -1.79 0.77 1.26
H12 0.36 -0.52 -0.58
H13 -0.23 -2.09 -1.80

Bonds of each atom but hydrogen, with their lengths:
C1: C2 1.21, H9 1.07
C2: C1 1.21, C3 1.42
C3: C2 1.42, C4 1.34, H10 1.08
C4: C3 1.34, C5 1.44, H11 1.08
C5: C4 1.44, N6 1.28, H12 1.10
N6: C5 1.28, C7 1.42
C7: N6 1.42, O8 1.19, H13 1.11
O8: C7 1.19

Double bonds: C3=C4, C5=N6, C7=O8
Triple bond: C1#C2

SMILES: C#C/C=C\C=N\C=O

---

atom x y z
C1 -4.28 0.78 1.04
C2 -3.18 1.28 1.15
C3 -1.86 1.87 1.31
C4 -0.92 0.98 2.10
O5 -0.69 -0.19 1.30
C6 0.15 -1.10 1.76
S7 0.92 -1.08 3.20
C8 0.29 -2.25 0.78
O9 -0.03 -1.91 -0.54
C10 0.80 -1.04 -1.19
C11 1.99 -0.55 -0.65
C12 2.76 0.34 -1.40
C13 2.35 0.74 -2.67
C14 1.15 0.24 -3.19
C15 0.38 -0.64 -2.46
H16 -5.24 0.35 0.93
H17 -1.94 2.82 1.83
H18 -1.42 2.07 0.33
H19 0.04 1.47 2.28
H20 -1.34 0.68 3.06
H21 1.29 -2.66 0.87
H22 -0.43 -3.02 1.07
H23 2.32 -0.84 0.33
H24 3.68 0.71 -0.99
H25 2.95 1.43 -3.24
H26 0.83 0.55 -4.17
H27 -0.55 -1.03 -2.84

Bonds of each atom but hydrogen, with their lengths:
C1: C2 1.21, H16 1.06
C2: C1 1.21, C3 1.45
C3: C2 1.45, C4 1.52, H17 1.09, H18 1.09
C4: C3 1.52, O5 1.44, H19 1.09, H20 1.09
O5: C4 1.44, C6 1.32
C6: O5 1.32, S7 1.63, C8 1.52
S7: C6 1.63
C8: C6 1.52, O9 1.40, H21 1.08, H22 1.09
O9: C8 1.40, C10 1.37
C10: O9 1.37, C11 1.40, C15 1.40
C11: C10 1.40, C12 1.40, H23 1.07
C12: C11 1.40, C13 1.39, H24 1.07
C13: C12 1.39, C14 1.40, H25 1.08
C14: C13 1.40, C15 1.38, H26 1.08
C15: C10 1.40, C14 1.38, H27 1.08

Double bond: C6=S7
Triple bond: C1#C2
Aromatic bonds: C10:C11, C10:C15, C11:C12, C12:C13, C13:C14, C14:C15

SMILES: C#CCCOC(=S)COc1ccccc1

---

atom x y z
C1 0.77 -2.46 -1.54
C2 -0.04 -1.40 -1.61
C3 0.44 0.02 -1.52
C4 -0.14 0.80 -0.34
O5 0.35 2.11 -0.46
C6 -1.63 0.79 -0.43
N7 -2.78 0.74 -0.50
C8 0.27 0.16 0.99
C9 -0.19 0.95 2.18
O10 -0.50 2.12 2.16
O11 -0.19 0.22 3.30
H12 0.38 -3.46 -1.63
H13 1.83 -2.34 -1.42
H14 -1.11 -1.55 -1.75
H15 1.52 0.05 -1.43
H16 0.17 0.57 -2.42
H17 0.05 2.59 0.33
H18 1.36 0.12 1.02
H19 -0.09 -0.86 1.07
H20 -0.47 0.81 4.02

Bonds of each atom but hydrogen, with their lengths:
C1: C2 1.34, H12 1.08, H13 1.07
C2: C1 1.34, C3 1.50, H14 1.09
C3: C2 1.50, C4 1.53, H15 1.08, H16 1.09
C4: C3 1.53, O5 1.40, C6 1.49, C8 1.53
O5: C4 1.40, H17 0.97
C6: C4 1.49, N7 1.15
N7: C6 1.15
C8: C4 1.53, C9 1.50, H18 1.09, H19 1.08
C9: C8 1.50, O10 1.21, O11 1.34
O10: C9 1.21
O11: C9 1.34, H20 0.97

Double bonds: C1=C2, C9=O10
Triple bond: C6#N7

SMILES: C=CC[C@@](O)(C#N)CC(=O)O

---

atom x y z
O1 0.23 1.38 -0.34
C2 -0.44 0.16 -0.08
C3 0.36 -1.03 -0.57
Si4 0.96 -0.82 -2.34
C5 -0.76 0.04 1.39
C6 -0.94 1.20 2.24
O7 0.30 0.48 2.25
H8 0.95 1.43 0.31
H9 -1.38 0.22 -0.64
H10 -0.24 -1.94 -0.50
H11 1.22 -1.18 0.09
H12 2.12 0.08 -2.42
H13 -0.14 -0.28 -3.16
H14 1.36 -2.14 -2.88
H15 -1.21 -0.90 1.69
H16 -1.51 1.11 3.16
H17 -0.88 2.19 1.80

Bonds of each atom but hydrogen, with their lengths:
O1: C2 1.42, H8 0.97
C2: O1 1.42, C3 1.52, C5 1.51, H9 1.10
C3: C2 1.52, Si4 1.88, H10 1.09, H11 1.09
Si4: C3 1.88, H12 1.47, H13 1.47, H14 1.48
C5: C2 1.51, C6 1.45, O7 1.43, H15 1.08
C6: C5 1.45, O7 1.43, H16 1.09, H17 1.09
O7: C5 1.43, C6 1.43

SMILES: O[C@@H](C[SiH3])[C@@H]1CO1

---

atom x y z
C1 3.59 -1.40 -1.61
C2 2.64 -0.67 -1.73
C3 1.47 0.21 -1.87
C4 0.20 -0.61 -1.94
C5 -0.81 -0.46 -1.08
C6 -0.81 0.50 0.07
C7 -0.96 -0.24 1.38
C8 -1.57 0.46 2.56
C9 -2.33 -0.64 1.85
C10 0.42 1.36 0.08
C11 1.44 1.22 -0.76
H12 4.43 -2.04 -1.49
H13 1.59 0.73 -2.83
H14 0.14 -1.35 -2.72
H15 -1.69 -1.09 -1.18
H16 -1.69 1.16 -0.02
H17 -0.15 -0.93 1.59
H18 -1.18 0.25 3.54
H19 -1.92 1.48 2.41
H20 -3.17 -0.34 1.23
H21 -2.44 -1.58 2.35
H22 0.48 2.11 0.86
H23 2.31 1.86 -0.68

Bonds of each atom but hydrogen, with their lengths:
C1: C2 1.20, H12 1.06
C2: C1 1.20, C3 1.47
C3: C2 1.47, C4 1.51, C11 1.50, H13 1.10
C4: C3 1.51, C5 1.33, H14 1.08
C5: C4 1.33, C6 1.50, H15 1.09
C6: C5 1.50, C7 1.51, C10 1.50, H16 1.10
C7: C6 1.51, C8 1.50, C9 1.50, H17 1.08
C8: C7 1.50, C9 1.51, H18 1.08, H19 1.09
C9: C7 1.50, C8 1.51, H20 1.09, H21 1.07
C10: C6 1.50, C11 1.33, H22 1.08
C11: C3 1.50, C10 1.33, H23 1.08

Double bonds: C4=C5, C10=C11
Triple bond: C1#C2

SMILES: C#C[C@H]1C=C[C@@H](C2CC2)C=C1

---

atom x y z
C1 -2.84 -1.26 -1.15
N2 -2.33 -0.39 -0.09
C3 -1.29 0.31 -0.34
C4 -0.72 1.16 0.76
C5 0.54 0.57 1.34
C6 1.81 1.07 1.29
C7 2.77 0.23 1.91
C8 2.20 -0.91 2.41
S9 0.51 -0.95 2.14
C10 -0.60 0.33 -1.67
C11 0.76 -0.19 -1.85
O12 0.51 1.21 -1.80
H13 -3.48 -2.01 -0.69
H14 -2.05 -1.78 -1.70
H15 -3.44 -0.69 -1.85
H16 -0.48 2.15 0.38
H17 -1.49 1.25 1.53
H18 2.04 2.01 0.81
H19 3.82 0.45 1.98
H20 2.69 -1.72 2.94
H21 -1.26 0.32 -2.53
H22 1.28 -0.59 -0.99
H23 1.05 -0.57 -2.82

Bonds of each atom but hydrogen, with their lengths:
C1: N2 1.46, H13 1.09, H14 1.09, H15 1.08
N2: C1 1.46, C3 1.28
C3: N2 1.28, C4 1.50, C10 1.50
C4: C3 1.50, C5 1.51, H16 1.09, H17 1.09
C5: C4 1.51, C6 1.37, S9 1.72
C6: C5 1.37, C7 1.42, H18 1.08
C7: C6 1.42, C8 1.37, H19 1.08
C8: C7 1.37, S9 1.71, H20 1.08
S9: C5 1.72, C8 1.71
C10: C3 1.50, C11 1.47, O12 1.42, H21 1.08
C11: C10 1.47, O12 1.42, H22 1.08, H23 1.08
O12: C10 1.42, C11 1.42

Double bond: N2=C3
Aromatic bonds: C5:C6, C5:S9, C6:C7, C7:C8, C8:S9

SMILES: C/N=C(/Cc1cccs1)[C@@H]1CO1

---

atom x y z
O1 2.00 -0.69 -1.77
C2 2.09 -1.88 -1.58
C3 1.08 -2.91 -2.01
O4 -0.07 -2.38 -2.62
C5 -1.16 -2.28 -1.75
O6 -0.94 -1.40 -0.69
C7 -0.97 -0.03 -1.10
C8 -0.63 0.81 0.09
C9 0.53 1.58 0.11
C10 0.85 2.36 1.21
C11 0.00 2.34 2.30
N12 0.33 3.15 3.48
O13 1.35 3.82 3.43
O14 -0.44 3.11 4.43
C15 -1.16 1.57 2.32
C16 -1.47 0.81 1.21
H17 2.98 -2.31 -1.08
H18 1.59 -3.56 -2.73
H19 0.83 -3.52 -1.13
H20 -1.99 -1.95 -2.37
H21 -1.37 -3.25 -1.29
H22 -0.25 0.13 -1.90
H23 -1.98 0.20 -1.46
H24 1.19 1.55 -0.75
H25 1.74 2.96 1.24
H26 -1.79 1.59 3.20
H27 -2.36 0.20 1.20

Bonds of each atom but hydrogen, with their lengths:
O1: C2 1.21
C2: O1 1.21, C3 1.51, H17 1.11
C3: C2 1.51, O4 1.41, H18 1.10, H19 1.10
O4: C3 1.41, C5 1.40
C5: O4 1.40, O6 1.40, H20 1.09, H21 1.09
O6: C5 1.40, C7 1.43
C7: O6 1.43, C8 1.50, H22 1.09, H23 1.10
C8: C7 1.50, C9 1.39, C16 1.40
C9: C8 1.39, C10 1.39, H24 1.08
C10: C9 1.39, C11 1.38, H25 1.07
C11: C10 1.38, N12 1.47, C15 1.39
N12: C11 1.47, O13 1.22, O14 1.22
O13: N12 1.22
O14: N12 1.22
C15: C11 1.39, C16 1.38, H26 1.08
C16: C8 1.40, C15 1.38, H27 1.08

Double bonds: O1=C2, N12=O13
Aromatic bonds: C8:C9, C8:C16, C9:C10, C10:C11, C11:C15, C15:C16

SMILES: O=CCOCOCc1ccc([N+](=O)[O-])cc1

---

atom x y z
F1 0.71 -1.33 -1.22
C2 0.17 -0.06 -1.17
C3 0.34 0.51 0.23
C4 -0.38 -0.29 1.27
S5 0.29 -1.12 2.46
Br6 -2.29 -0.21 1.05
H7 -0.88 -0.12 -1.45
H8 0.71 0.56 -1.89
H9 1.39 0.53 0.49
H10 -0.05 1.53 0.23

Bonds of each atom but hydrogen, with their lengths:
F1: C2 1.38
C2: F1 1.38, C3 1.52, H7 1.09, H8 1.09
C3: C2 1.52, C4 1.50, H9 1.08, H10 1.09
C4: C3 1.50, S5 1.60, Br6 1.92
S5: C4 1.60
Br6: C4 1.92

Double bond: C4=S5

SMILES: FCCC(=S)Br